## Enthalpies of isomers, calculated (isolated molecules, 298.15 K)

### C14H17N2OPS2 (±0.3 kcal/mol)

isomer: relative enthalpy (kcal/mol)
CSc1nc([C@@H](/C=N\O)c2ccccc2P(C)C)cs1: 0.0
CSc1nc([C@@H](/C=N/O)c2ccccc2P(C)C)cs1: 0.3

### C7H11BN2O4 (±0.6 kcal/mol)

COc1c[nH]c(B(O)O)c1NC(C)=O: 0.0
N[C@@H](C(=O)NCB(O)O)c1ccco1: 8.3

### C13H11ClO2S (±0.7 kcal/mol)

O=C(O)[C@@H](Cc1cccs1)c1ccc(Cl)cc1: 0.0
CS(=O)(=O)c1cccc(-c2ccc(Cl)cc2)c1: 14.6
CS(=O)(=O)c1ccc(-c2ccc(Cl)cc2)cc1: 14.7
S=C(Cc1ccc(Cl)cc1)OCc1ccco1: 36.5

### C13H15NO3 (±0.3 kcal/mol)

CC(=O)N/C=C\C(=O)OCCc1ccccc1: 0.0
CC(=O)N/C=C/C(=O)OCCc1ccccc1: 5.0

### C7H12F2OS (±0.5 kcal/mol)

CO[C@@H]1CSC[C@@H]1CC(F)F: 0.0
OCCCSC1(C(F)F)CC1: 16.1

### C13H21NSi (±0.2 kcal/mol)

C[Si](C)(C)[C@@H]1CC[C@H]1c1ccc(N)cc1: 0.0
C[Si](C)(C)[C@@H]1CC[C@@H]1c1ccc(N)cc1: 0.8

### C2H2N4O3 (±0.19 kcal/mol)

O/N=C\Oc1nnon1: 0.0
O/N=C/Oc1nnon1: 1.6

### C13H11ClN2O (±0.7 kcal/mol)

CC(=O)Nc1cccnc1-c1ccc(Cl)cc1: 0.0
CC(=O)Cc1ccnc(-c2ccc(Cl)cc2)n1: 7.3